Geometry (computed, gas phase, Å, at the energy minimum)

**CSC/C(=N\O)OC(C)=O, C5H9NO3S**

19
C5H9NO3S
N 0.6776 1.0884 -1.4792
H 2.1243 -1.0921 -0.9749
O -1.7314 0.6341 0.2144
H 0.0634 -2.5187 -1.7633
H 2.3400 -0.5672 0.7077
H -0.8919 1.2296 3.0728
C -0.9547 1.1492 0.9614
H -0.7807 2.8022 2.2917
H 0.9968 0.8929 -3.2934
H -1.2205 -3.0643 -0.6667
C -0.5373 -2.2506 -0.8972
H -2.3471 1.9451 2.3433
S 0.5119 -2.0374 0.5518
C -1.2730 1.8341 2.2517
H -1.1066 -1.3446 -1.0892
O 0.4034 1.1770 0.7490
C 1.6116 -0.7486 -0.0818
C 0.8836 0.5184 -0.3624
O 1.2305 0.3523 -2.5360

Rotational constants (GHz): 1.359, 0.960, 0.730

**C#C[C@H](N)Nc1cc(C(=O)OCCl)sn1, C8H8ClN3O2S**

23
C8H8ClN3O2S
H -1.7333 -0.7312 6.0354
S -0.6567 -0.4226 -1.8565
H -0.7952 -3.1796 2.4391
O 2.3554 2.1121 -1.9113
C 1.4695 1.3822 -2.2581
H -2.4295 -0.8569 1.8657
C -1.5624 -1.3095 2.3527
C 0.6276 0.5842 -1.3540
C 0.7514 0.5356 0.0050
N -0.3483 -0.6279 1.8835
H 2.8503 2.0745 -4.1968
H 0.0402 0.0544 2.5120
C -0.2373 -0.3367 0.5469
Cl 1.0997 3.5484 -4.6810
C -1.6862 -0.8941 4.9873
H 1.4920 1.0822 0.5668
H -1.5859 -2.8311 1.0443
N -1.6076 -2.7190 2.0498
H 1.7211 1.4229 -5.4461
O 1.1150 1.1725 -3.5531
C 1.8194 1.9370 -4.5000
C -1.6519 -1.0912 3.8002
N -1.0471 -0.9059 -0.3318

Rotational constants (GHz): 1.571, 0.170, 0.162

**COC(=O)c1nnn[nH]1, C3H4N4O2**

13
C3H4N4O2
C -0.1346 0.0366 -0.4041
N 0.4749 1.9446 1.0119
H 0.0098 -1.6438 -2.3948
N 0.9133 2.1992 2.2458
H -0.6696 -2.9527 -1.3844
N 0.6845 0.0384 1.9951
C -0.6668 -1.8882 -1.5810
C 0.3388 0.6196 0.8693
H 0.2969 2.6747 0.3426
H -1.6651 -1.5332 -1.8195
O -0.2082 -1.2807 -0.3616
N 1.0362 1.0490 2.8293
O -0.4101 0.7365 -1.3485

Rotational constants (GHz): 5.036, 1.076, 0.891

**CC(=O)NC/C=C/CCl, C6H10ClNO**

19
C6H10ClNO
C -0.5646 -0.8996 -1.9670
H -0.1084 0.2354 -3.7004
C 0.1561 1.9731 2.7773
C -0.3588 0.2593 1.0624
C -0.2623 -1.1059 0.4543
C 0.1170 -0.7525 -3.3043
H 0.3752 -1.7477 1.0609
H 1.1958 -0.8811 -3.2520
C 0.2695 0.6165 2.1816
N 0.2630 -1.0617 -0.8977
H -0.9765 0.9753 0.5302
H -0.4991 2.6124 2.1940
H -0.1860 1.9419 3.8078
Cl 1.7639 2.7759 2.8259
O -1.7775 -0.8864 -1.8531
H 0.8975 -0.0948 2.7070
H 1.2473 -0.9134 -1.0261
H -0.3023 -1.4877 -3.9865
H -1.2499 -1.5591 0.3857

Rotational constants (GHz): 3.144, 0.439, 0.415

**CC(=O)NC/C=C\CCl, C6H10ClNO**

19
C6H10ClNO
H 0.3893 -2.2567 2.9654
H 1.6890 0.1507 -1.3414
H -1.7976 -0.7840 -1.4517
Cl 1.9671 1.3908 -3.3385
C -0.8302 1.0567 -0.9768
C -0.9233 -0.4399 -0.9012
H 2.3819 1.7471 -1.0620
C 0.0509 -1.0425 1.2580
H -1.2603 -1.6032 2.9045
N -1.0472 -0.9157 0.4675
O 1.1803 -0.8886 0.8238
H -1.7415 1.5971 -0.7457
C -0.2129 -1.3919 2.7004
H -0.0486 -0.9145 -1.3356
H 0.1105 -0.5574 3.3192
C 0.2603 1.7650 -1.2795
H 0.1839 2.8449 -1.3135
C 1.6031 1.2015 -1.5850
H -1.9548 -0.9594 0.8920

Rotational constants (GHz): 2.986, 0.597, 0.544

**C=COC[C@H]1CO1, C5H8O2**

15
C5H8O2
C -0.3542 -0.1605 -0.1849
H -1.2425 -0.7726 -0.0044
H 0.0361 -2.2755 1.1979
O -0.7069 0.4642 -2.5328
H 0.6230 0.2248 2.9182
C -0.6519 0.9150 -1.1817
H 1.3381 0.8754 -2.1131
C 0.3119 -1.6819 2.0544
H 0.3095 2.3313 -2.5677
H 0.5803 -2.1947 2.9633
C 0.3410 -0.3489 2.0475
O 0.0450 0.4768 1.0151
H -1.4310 1.6152 -0.9048
H 0.4417 -0.8068 -0.5639
C 0.3598 1.3381 -2.1429

Rotational constants (GHz): 8.928, 1.273, 1.200